# Calculated electron affinities of radicals (gas phase, 298.15 K, machine-learned potential, ±0.02 eV)

radical	anion	electron affinity (eV)
C=C[C](C=C)S(C)=O	C=C[C-](C=C)S(C)=O	1.751
[CH2]S(=O)C(C=C)C=C	C=CC(C=C)S([CH2-])=O	1.911
C=C[C](CC#N)S(C)=O	C=C[C-](CC#N)S(C)=O	2.167
C=CC([CH]C#N)S(C)=O	C=CC([CH-]C#N)S(C)=O	2.306
[CH2]S(=O)C(C=C)CC#N	C=CC(CC#N)S([CH2-])=O	2.319
C=C[C](CC)S(C)=O	C=C[C-](CC)S(C)=O	1.633
[CH2]S(=O)C(C=C)CC	C=CC(CC)S([CH2-])=O	1.808
C=C[C](CCO)S(C)=O	C=C[C-](CCO)S(C)=O	1.991
C=CC(CC[O])S(C)=O	C=CC(CC[O-])S(C)=O	2.444
[CH2]S(=O)C(C=C)CCO	C=CC(CCO)S([CH2-])=O	2.118
[CH2]S(=O)C(C=C)CCl	C=CC(CCl)S([CH2-])=O	2.117
C=C[C](CN)S(C)=O	C=C[C-](CN)S(C)=O	1.809
C=CC(C[NH])S(C)=O	C=CC(C[NH-])S(C)=O	1.442
[CH2]S(=O)C(C=C)CN	C=CC(CN)S([CH2-])=O	1.958